Conformers, computed (gas phase, atoms numbered as in the SMILES, hydrogens last, machine-learned potential, ±0.4 kJ/mol)

**O=CC(F)(F)[C@@H]1CCN(/C=C(/NO)C(F)(F)F)C1**

conformer	shape	ΔE (kJ/mol)
1	O1-C2-C3-F4 148°; C2-C3-C6-C7 59°; C8-N9-C10-C11 156°; C10-C11-N12-O13 14°; C11-N12-O13-H27 -123°	0.00
2	O1-C2-C3-F4 151°; C2-C3-C6-C7 54°; C8-N9-C10-C11 -48°; C10-C11-N12-O13 13°; C11-N12-O13-H27 -123°	0.45
3	O1-C2-C3-F4 136°; C2-C3-C6-C7 -175°; C8-N9-C10-C11 -180°; C10-C11-N12-O13 10°; C11-N12-O13-H27 -121°	3.97
4	O1-C2-C3-F4 133°; C2-C3-C6-C7 -178°; C8-N9-C10-C11 -178°; C10-C11-N12-O13 8°; C11-N12-O13-H27 -122°	6.80
5	O1-C2-C3-F4 116°; C2-C3-C6-C7 -67°; C8-N9-C10-C11 173°; C10-C11-N12-O13 17°; C11-N12-O13-H27 -125°	10.53

**O=CC(F)(F)[C@@H]1CCN(/C=C(\NO)C(F)(F)F)C1**

conformer	shape	ΔE (kJ/mol)
1	O1-C2-C3-F4 151°; C2-C3-C6-C7 58°; C8-N9-C10-C11 -21°; C10-C11-N12-O13 87°; C11-N12-O13-H27 114°	0.00
2	O1-C2-C3-F4 129°; C2-C3-C6-C7 -178°; C8-N9-C10-C11 175°; C10-C11-N12-O13 100°; C11-N12-O13-H27 -126°	0.70
3	O1-C2-C3-F4 -115°; C2-C3-C6-C7 -179°; C8-N9-C10-C11 -177°; C10-C11-N12-O13 83°; C11-N12-O13-H27 113°	1.16
4	O1-C2-C3-F4 127°; C2-C3-C6-C7 -179°; C8-N9-C10-C11 -2°; C10-C11-N12-O13 100°; C11-N12-O13-H27 -126°	1.76
5	O1-C2-C3-F4 -134°; C2-C3-C6-C7 -68°; C8-N9-C10-C11 1°; C10-C11-N12-O13 -102°; C11-N12-O13-H27 123°	4.27

**O=CC(F)(F)[C@@H]1OC[C@@]2(O)CCCC[C@@H]12**

conformer	shape	ΔE (kJ/mol)
1	O1-C2-C3-F4 42°; C2-C3-C6-O7 -54°; C8-C9-O10-H20 -57°; C8 on C9 axial; O10 on C9 equatorial; C6 on C15 equatorial	0.00
2	O1-C2-C3-F4 -51°; C2-C3-C6-O7 41°; C8-C9-O10-H20 -63°; C8 on C9 equatorial; O10 on C9 axial; C6 on C15 axial	0.38
3	O1-C2-C3-F4 165°; C2-C3-C6-O7 -54°; C8-C9-O10-H20 -63°; C8 on C9 equatorial; O10 on C9 axial; C6 on C15 axial	0.90
4	O1-C2-C3-F4 -129°; C2-C3-C6-O7 60°; C8-C9-O10-H20 -170°; C8 on C9 axial; O10 on C9 equatorial; C6 on C15 equatorial	1.37
5	O1-C2-C3-F4 -159°; C2-C3-C6-O7 44°; C8-C9-O10-H20 173°; C8 on C9 equatorial; O10 on C9 axial; C6 on C15 axial	4.76

**O=CC(F)(F)[C@@H]1OC[C@@]2(O)CCCC[C@H]12**

conformer	shape	ΔE (kJ/mol)
1	O1-C2-C3-F4 157°; C2-C3-C6-O7 -52°; C8-C9-O10-H20 -57°; C8 on C9 equatorial; O10 on C9 axial; C6 on C15 equatorial	0.00
2	O1-C2-C3-F4 -11°; C2-C3-C6-O7 58°; C8-C9-O10-H20 -171°; C8 on C9 equatorial; O10 on C9 axial; C6 on C15 equatorial	1.46
3	O1-C2-C3-F4 -6°; C2-C3-C6-O7 -52°; C8-C9-O10-H20 -54°; C8 on C9 equatorial; O10 on C9 axial; C6 on C15 equatorial	4.36
4	O1-C2-C3-F4 -97°; C2-C3-C6-O7 -172°; C8-C9-O10-H20 -50°; C8 on C9 equatorial; O10 on C9 axial; C6 on C15 equatorial	4.40
5	O1-C2-C3-F4 -121°; C2-C3-C6-O7 57°; C8-C9-O10-H20 69°; C8 on C9 equatorial; O10 on C9 axial; C6 on C15 equatorial	5.52

**O=CC(F)(F)Oc1ncsn1**

conformer	shape	ΔE (kJ/mol)
1	O1-C2-C3-F4 65°; C2-C3-O6-C7 -52°; C3-O6-C7-N8 -179°	0.00
2	O1-C2-C3-F4 176°; C2-C3-O6-C7 54°; C3-O6-C7-N8 -4°	2.20
3	O1-C2-C3-F4 92°; C2-C3-O6-C7 55°; C3-O6-C7-N8 174°	3.96
4	O1-C2-C3-F4 -28°; C2-C3-O6-C7 59°; C3-O6-C7-N8 -16°	6.01
5	O1-C2-C3-F4 -4°; C2-C3-O6-C7 179°; C3-O6-C7-N8 5°	11.25

**O=C[C@@H](F)Cc1nnc(SCN[C@@H]2OC[C@@H]3NCC[C@H]32)s1**

conformer	shape	ΔE (kJ/mol)
1	O1-C2-C3-F4 -138°; C2-C3-C5-C6 72°; C3-C5-C6-N7 33°; N8-C9-S10-C11 -7°; C9-S10-C11-N12 -57°; hydrogen bond N12-H···N8 2.28 Å	0.00
2	O1-C2-C3-F4 -168°; C2-C3-C5-C6 -68°; C3-C5-C6-N7 -110°; N8-C9-S10-C11 7°; C9-S10-C11-N12 -68°	2.51
3	O1-C2-C3-F4 172°; C2-C3-C5-C6 71°; C3-C5-C6-N7 69°; N8-C9-S10-C11 9°; C9-S10-C11-N12 58°; hydrogen bond N12-H···N8 2.30 Å	3.92
4	O1-C2-C3-F4 -167°; C2-C3-C5-C6 -68°; C3-C5-C6-N7 -111°; N8-C9-S10-C11 8°; C9-S10-C11-N12 -68°	5.38
5	O1-C2-C3-F4 -175°; C2-C3-C5-C6 176°; C3-C5-C6-N7 119°; N8-C9-S10-C11 -1°; C9-S10-C11-N12 66°	8.73